Relaxed molecules: calculated positions (bohr); atoms in no particular order

32
C14H15FOS
H -0.236 6.639 -9.646
C -1.962 3.830 -7.284
C -0.571 2.257 -2.989
H -2.984 7.635 -8.078
H 1.810 3.663 -5.998
H 0.032 6.015 -4.498
C 1.454 -0.045 1.202
H -1.128 -2.009 5.239
H -4.973 -0.222 -1.862
H -2.674 4.964 -0.656
H 5.563 -8.101 7.574
H -3.252 5.554 -10.701
C 4.520 -5.011 5.111
H 6.320 -4.980 4.142
F 1.400 -8.454 10.097
C -2.120 6.044 -9.064
H -0.534 -0.106 1.693
C 2.647 -3.290 4.404
C -4.828 1.652 -1.057
O -3.252 1.962 -7.538
S 2.285 2.216 -1.049
H -1.865 -5.149 8.624
C -0.042 4.062 -5.165
C 1.810 -6.775 8.235
C 3.171 -1.511 2.349
C -2.797 3.083 -1.465
H 5.121 -1.413 1.727
C -0.095 -5.092 7.610
H -6.399 2.332 0.058
H -0.879 0.367 -3.739
C 0.341 -3.352 5.701
C 4.120 -6.766 7.023

SMILES: C=C[C@@H](CC(C)=O)S/C=C/c1ccc(F)cc1

---

27
C11H13NO2
H -5.137 -0.093 3.191
H -8.901 -5.395 0.652
H 7.841 0.877 2.842
H -8.930 -3.212 3.228
N 9.560 1.529 -1.838
H 10.724 2.168 -0.477
C -7.801 -4.023 1.709
C -0.689 0.532 1.233
H -0.896 0.328 3.259
H -4.538 0.138 -3.232
H 1.132 1.332 -3.625
O -7.269 -1.981 -2.267
C 2.581 1.230 -2.198
H 5.568 1.784 -4.865
H -6.177 -4.938 2.586
C 1.902 0.838 0.333
C -5.386 0.187 1.172
C 5.093 1.492 -2.894
C 3.860 0.729 2.110
O -2.928 0.784 -2.642
C 6.373 0.986 1.421
C 7.025 1.379 -1.103
H 3.396 0.427 4.079
C -6.879 -1.962 0.000
C -2.855 0.485 -0.090
H -6.500 1.906 0.879
H 9.836 2.469 -3.468

SMILES: CC(=O)C/C(O)=C/c1ccc(N)cc1

---

23
C11H8ClF3
H 1.986 0.522 3.560
C -2.226 -0.213 0.895
H -8.216 -1.007 1.531
H 6.381 0.018 2.037
C -6.963 0.267 2.555
C 3.246 -1.483 -3.347
H -6.696 4.290 3.263
C 0.784 -1.205 -2.492
Cl -11.023 3.315 3.282
H -0.788 -1.555 -3.745
C 7.915 -1.266 -2.656
C 0.314 -0.479 0.006
H 3.605 -2.057 -5.272
C -7.851 2.978 2.192
C 2.351 -0.034 1.631
F 8.769 0.938 -3.571
F 8.115 -2.959 -4.521
C -4.370 -0.032 1.658
C 5.254 -1.043 -1.711
C 4.811 -0.314 0.775
F 9.511 -1.965 -0.826
H -7.083 -0.229 4.551
H -7.827 3.509 0.211

SMILES: FC(F)(F)c1ccc(C#CCCCl)cc1

---

26
C8H14O4
C 0.383 -1.413 -4.290
H 1.190 0.138 -8.956
H 3.518 -1.896 -0.731
O -3.460 0.832 2.444
H 0.803 1.418 0.015
O -1.053 -1.739 -6.338
H -1.581 -3.574 -1.582
H 1.732 -1.314 5.372
C 0.332 -0.572 0.369
C 1.152 2.665 5.014
H -1.125 -2.016 -10.133
H 2.808 2.992 3.854
C -1.283 -0.705 2.752
O 2.558 -1.981 0.817
H -1.109 -0.187 6.735
O 2.643 -1.058 -4.395
H 1.722 -3.160 -8.724
C 0.290 -1.689 -8.690
C 0.178 0.012 5.139
H -1.974 -2.636 2.962
H -1.584 4.360 7.367
H 0.796 6.517 5.991
C -1.124 -1.582 -1.891
C 0.058 4.621 6.170
H -2.902 -0.574 -2.123
H -2.968 2.536 2.852

SMILES: C=CC[C@@H](O)[C@@H](O)CC(=O)OC

---

29
C11H14N2O2
C 2.623 -0.916 -0.808
C 3.389 1.113 0.689
H 3.810 2.606 4.432
N 1.954 -1.202 7.113
H -4.097 -1.368 -1.253
H 0.681 -4.837 3.899
C 0.012 -0.456 -4.561
C 1.644 -3.049 0.396
C 2.245 -1.138 4.499
O 0.068 3.954 -3.740
H 3.133 -0.068 8.078
O -1.185 -2.059 -5.670
H -1.782 1.372 1.343
H -6.768 0.549 -0.919
C 2.694 -0.780 -3.658
H 3.815 0.836 -4.259
H -4.703 3.989 -3.391
H 1.871 -2.944 7.865
H -4.028 3.476 1.408
C 3.210 1.007 3.305
H 1.015 -4.638 -0.730
H 3.445 -2.504 -4.489
N -3.679 1.602 1.258
C -4.714 0.590 -1.075
H 4.108 2.805 -0.205
C -1.245 2.085 -3.909
H -4.932 1.101 -5.112
C 1.456 -3.169 3.006
C -4.045 2.042 -3.508

SMILES: NCCC(=O)C(=O)Cc1ccc(N)cc1

---

24
C7H12N2O3
H -2.209 4.152 -5.300
C -4.270 1.358 -1.754
C 2.245 -1.553 -0.342
H -5.332 0.540 -3.340
C 2.431 -2.506 4.262
H 3.991 -2.522 5.605
C -1.605 0.409 -1.894
H 1.291 -0.850 4.659
N -3.313 5.207 -4.184
H -1.370 -0.882 1.815
C -4.381 4.240 -2.079
O -5.464 5.518 -0.502
H 5.933 -5.511 2.048
O -5.436 0.735 0.530
C 5.966 -3.544 1.426
C -0.396 -0.649 0.043
N 3.490 -2.419 1.735
H -0.608 0.557 -3.681
H 1.297 -4.201 4.575
H -3.256 7.094 -4.362
H -6.073 2.324 1.181
H 6.481 -3.456 -0.553
O 3.227 -1.510 -2.440
H 7.359 -2.525 2.551

SMILES: CN(C)C(=O)/C=C/[C@@H](O)C(N)=O